## Geometry, computed (isolated molecules, Å, at the energy minimum)

37
C10H20N2O4S
O -1.7718 0.7794 -1.4757
H 2.0334 0.3547 -0.5976
H 1.9991 0.0158 -2.3057
O 0.1432 1.7701 -2.1060
H -3.4935 1.8175 -1.6139
N -2.2869 0.0968 2.2553
H 2.6309 -3.2675 0.4051
O -0.3562 0.3680 3.5326
H -2.2611 2.2876 -2.8185
H -2.8569 -0.6270 1.8435
H 0.5427 3.1514 0.7575
H 2.1626 -2.4282 -1.8614
C 0.7183 2.2280 1.3028
H 2.4869 -1.6479 1.0731
S 0.3766 -2.6565 0.4948
H -1.0672 0.4663 4.1714
H -0.9252 -1.4088 2.6399
C -0.9240 -0.3349 2.4410
H 1.7414 1.8950 1.1117
C 0.2014 -0.5227 -1.2870
C -0.4346 0.8263 -1.6309
H 3.5203 -1.5435 -1.1648
H -2.3127 0.9158 1.6597
H -1.2247 -1.5625 -2.3241
C 2.4437 -1.7121 -1.0903
H 0.5855 2.3837 2.3718
H 1.0251 -0.1600 1.5760
N -0.2147 -1.4859 -2.3124
H -1.3707 -1.1737 0.0115
O -0.2166 1.2832 0.8043
H 0.0665 -1.1452 -3.2249
C -2.4390 2.0046 -1.7842
C -0.0103 -0.0482 1.2451
C 1.7220 -0.3904 -1.3324
C 2.1372 -2.3053 0.2751
H -2.0788 2.7961 -1.1310
C -0.2920 -1.0197 0.0885
SMILES: COC(=O)[C@@]1(N)CCCS[C@H]1[C@@H](OC)[C@H](N)O

39
C14H16FN5O2S
H 1.8278 -0.4658 1.4542
N 3.7101 -1.1560 -2.4507
C -2.2051 -0.1650 0.7130
H 2.2996 3.6349 2.4942
H -0.9157 -2.3180 0.2569
H 0.0916 -0.9103 -1.5877
H 2.1476 0.1595 -5.0071
S -4.3093 0.4538 -0.7770
N 1.6382 -0.5522 -3.1079
C 1.3650 0.5003 1.5890
H -4.9479 -0.3766 1.3947
C 1.6508 2.8282 2.1895
C 0.2953 3.0136 1.9763
C -2.5290 0.4682 -0.6431
H -3.0661 -1.8614 1.7633
C 3.7778 -0.6555 -3.6758
C 2.4871 -0.2793 -4.0866
H 4.7178 -0.5880 -4.1920
O 2.6386 -1.9419 -0.0392
C 2.1738 1.5567 1.9833
N 2.4169 -1.0736 -2.1567
C -0.5333 1.9756 1.5599
H -2.1390 1.4737 -0.7735
C 1.8992 -1.4970 -0.8824
O 3.5094 1.3841 2.1801
C -0.1561 -1.5648 0.4318
C -3.1238 -1.3831 0.7867
F -1.9382 -0.3159 -1.6443
H -0.1362 3.9940 2.1225
C -0.0053 0.6915 1.3666
C -4.5172 -0.8376 0.5082
N -0.8033 -0.3968 0.9763
H -5.1980 -1.5970 0.1354
H -2.5632 0.5302 1.4734
N 0.5709 -1.3233 -0.8021
H -2.8685 -2.1124 0.0197
H 0.5622 -1.9758 1.1367
H 3.7505 0.4894 1.9249
H -1.5752 2.1934 1.3896
SMILES: O=C(NCN(c1cccc(O)c1)[C@@H]1CCS[C@@H]1F)n1nccn1

19
C5H9F2NOS
S 2.1667 0.5406 -1.9513
C 2.3344 1.7911 -0.6652
H -1.8863 0.8343 1.2184
H -0.3657 0.8745 -1.8322
H 1.4457 -1.6693 -1.5744
C -1.7795 -1.3029 0.7559
H 1.9683 -0.9374 -0.0687
H 2.8049 2.6566 -1.1243
H -2.4253 -1.2312 -0.1164
C 1.3990 -0.7567 -0.9800
C -2.0612 -0.1366 1.6719
O -0.4122 -1.3474 0.3678
H 1.3620 2.0805 -0.2729
C -0.0429 -0.4954 -0.6138
H 2.9685 1.4250 0.1391
F -1.3027 -0.2352 2.7931
F -3.3630 -0.2185 2.0521
N -0.8449 0.3505 -1.1027
H -1.9660 -2.2227 1.3034
SMILES: CSCC(=N)OCC(F)F

31
C15H13N3
H 0.2832 0.9557 2.9039
N 5.5104 1.7949 -1.1001
H -2.2396 -0.0030 2.7981
C -5.0685 -2.1091 0.2767
C -1.7490 -0.4369 0.7087
C 2.7802 0.7607 1.1618
H 3.3072 1.5716 -2.5666
C -0.1986 0.5024 2.0551
H 5.6761 1.6241 -2.0776
H 1.0738 1.0052 -1.7466
C 4.0411 1.1027 0.7027
C 1.6839 0.7063 0.2962
C 0.3592 0.3606 0.7986
N -0.6009 -0.1928 -0.0071
H -5.8648 -2.5269 0.8792
H 4.8735 1.1407 1.3935
C -4.2642 -1.6602 -1.7958
H 2.6427 0.5167 2.2064
H 6.2793 1.4747 -0.5356
C 4.2540 1.3915 -0.6477
C 1.9038 1.0026 -1.0515
C -1.5190 0.0005 1.9986
C -3.9529 -1.5627 0.8901
H -0.4233 -0.5391 -0.9322
C -2.9303 -1.0250 0.1031
N -5.2439 -2.1727 -1.0484
H -3.8728 -1.5676 1.9676
H -2.3849 -0.6608 -1.9623
H -4.4107 -1.7062 -2.8675
C -3.1116 -1.0824 -1.2811
C 3.1665 1.3343 -1.5200
SMILES: Nc1ccc(-c2ccc(-c3ccncc3)[nH]2)cc1

48
C19H24N2O2S
H -2.1040 -1.3506 -4.0317
C 4.1592 0.8577 3.0804
C -0.6972 1.1944 -1.0831
H -2.4598 2.1487 -1.7494
H 1.5294 -0.5521 -1.9868
C 5.9292 1.6291 4.6245
H 3.2935 1.0806 1.1219
H -5.1787 0.1277 -0.1639
H -3.2070 -2.0216 -1.9733
H 5.3484 0.2638 6.1823
H -1.9539 0.9691 -3.6613
C 2.2956 -0.4239 2.3032
C -1.7687 -1.0276 -3.0336
N -2.1967 -1.9599 -1.9931
H 1.5509 -1.9061 3.6482
H -2.7973 -0.3768 -0.0999
C 1.2711 -0.8220 1.2844
H 3.1700 -1.3685 5.4575
H -4.2545 1.3614 -3.3189
H -0.6725 1.8801 -0.2308
C -0.0817 -0.1328 -0.6454
C 4.1468 0.1782 4.3122
H -0.8408 -0.7498 -0.1720
H -0.0880 1.6485 -1.8719
C 3.1898 -0.8282 4.5210
H 0.6690 -1.9618 -1.4083
H 0.0260 -0.1082 -3.7163
C 5.1812 0.6470 5.1875
C 3.2389 0.5656 2.0720
H -3.0167 1.2924 0.4335
C -3.0857 0.6201 -0.4263
C -2.3954 0.3634 -2.8609
H -4.8879 1.5830 -1.1346
H -1.8311 -2.8848 -2.1796
O -4.6445 -0.2289 -2.0764
C 2.2863 -1.1248 3.5237
H 0.1046 -1.8468 -3.6700
C -4.5233 0.5714 -0.9102
H 1.2857 1.0546 0.4869
H 6.7622 2.1512 5.0647
C -3.8977 0.3384 -3.1384
C -2.1573 1.1146 -1.5393
O 0.7650 -1.9342 1.2944
N 0.9354 0.1209 0.3710
H -4.1166 -0.2612 -4.0218
C -0.2411 -0.9758 -3.1082
C 0.5309 -0.9489 -1.7857
S 5.4293 2.0335 3.0219
SMILES: N[C@@H]1CC[C@@H](NC(=O)c2ccc3ccsc3c2)C[C@@H]2CCOC[C@@H]21

48
C19H24N2O2S
H 3.7970 -0.8632 -1.0623
C 3.5809 -0.4085 1.0180
H 1.1603 -0.1270 1.9243
C 2.5822 1.7460 -2.5518
C -5.5991 0.8759 0.3732
C 4.0110 1.2411 -0.7876
C 1.2561 -1.2064 1.7621
C -4.3622 1.5212 0.5572
C 2.7406 -1.5369 1.6280
H 1.8328 -2.1643 -0.9749
C -4.4160 -1.1677 -0.0808
H 2.2076 -0.3080 -3.0001
H 5.2761 -1.4851 0.6504
C -3.1862 -0.5150 0.1242
C 3.3174 -0.0816 -0.4579
C 0.4238 -1.6061 0.5503
O 3.9285 1.5799 -2.1561
H 3.3587 0.4950 1.5988
H 0.3607 -1.4397 -1.5610
C 1.1224 -1.3559 -0.7848
H 3.5506 2.0394 -0.1850
H 1.3303 0.7334 -0.2842
H 2.6014 2.0405 -3.5992
H -6.5495 -1.0014 -0.1058
C -3.1525 0.8357 0.4363
H 2.8841 -2.4607 1.0606
C -1.9429 -1.3307 -0.0436
H 0.8356 -1.6879 2.6462
H -2.2145 1.3635 0.5473
H 0.7540 0.6219 -2.6459
S -4.5742 3.2003 0.9199
H -6.9102 3.9048 1.0092
C 1.8475 -0.0153 -0.8997
H 0.1890 -2.6712 0.6046
N -0.8404 -0.8841 0.6122
H -0.9561 -0.1761 1.3147
H -4.3927 -2.2138 -0.3487
O -1.9257 -2.3368 -0.7362
H 2.1289 2.5627 -1.9724
N 5.0195 -0.6487 1.1622
C -5.6090 -0.4903 0.0483
C -6.6989 1.7800 0.5420
H -7.7348 1.4935 0.4467
H 5.0653 1.1869 -0.5380
H 3.1507 -1.7244 2.6227
C 1.7944 0.4685 -2.3504
H 5.2486 -0.8244 2.1323
C -6.2912 3.0405 0.8345
SMILES: N[C@@H]1CC[C@@H](NC(=O)c2ccc3ccsc3c2)C[C@@H]2CCOC[C@H]21